# Acidities (computed, gas phase, 298.15 K, ±2 kJ/mol)

## O=C(CC(O)CF)OO

ion formed	atom	deprotonation enthalpy (kJ/mol)
O=C([CH-]C(O)CF)OO	C	1455.4
O=C(CC(O)CF)O[O-]	O	1456.1
O=C(CC([O-])CF)OO	O	1488.5

## O=C(O)CC(O)CC1CC1

ion formed	atom	deprotonation enthalpy (kJ/mol)
O=C([O-])CC(O)CC1CC1	O	1403.3
O=C(O)[CH-]C(O)CC1CC1	C	1507.8